Distorted molecules, calculated positions (Å), relaxed positions (Å), forces (eV/Å, ±0.009) and work on the way back, half of force times distance (eV). Atoms in the order of the SMILES, hydrogens last

O/C=C/F

O1: at (0.026, 0.388, -1.499); relaxed (0.043, 0.365, -1.527); force (0.040, -2.394, -1.130); work (0.044)
C2: at (0.001, -0.423, -0.418); relaxed (0.011, -0.418, -0.413); force (0.042, 0.137, 1.670); work (0.005)
C3: at (-0.012, 0.011, 0.864); relaxed (-0.022, 0.025, 0.837); force (-0.125, -0.291, -1.858); work (0.024)
F4: at (-0.077, -0.864, 1.864); relaxed (-0.052, -0.849, 1.862); force (0.056, -0.351, 0.476); work (-0.002)
H5: at (0.030, 1.272, -1.254); relaxed (0.035, 1.291, -1.270); force (0.000, 2.384, 0.774); work (0.016)
H6: at (0.010, -1.485, -0.638); relaxed (0.013, -1.473, -0.639); force (-0.040, 0.265, -0.110); work (0.002)
H7: at (-0.027, 1.041, 1.159); relaxed (-0.028, 1.059, 1.148); force (0.028, 0.251, 0.178); work (0.001)

Sum of the work: 0.089 eV. Energy above the relaxed shape: 0.085 eV

CC(=O)NC[C@H](O)[C@@H](O)c1ccc(F)cc1

C1: at (-1.558, 2.750, -2.621); relaxed (-1.586, 2.742, -2.626); force (-1.282, 0.373, 0.832); work (0.014)
C2: at (-0.508, 1.919, -1.948); relaxed (-0.505, 1.917, -1.974); force (0.139, 0.429, -0.385); work (0.005)
O3: at (0.228, 2.420, -1.104); relaxed (0.234, 2.384, -1.119); force (-0.135, -0.674, -0.124); work (0.013)
N4: at (-0.437, 0.634, -2.398); relaxed (-0.425, 0.632, -2.396); force (0.261, 0.303, 0.336); work (0.002)
C5: at (0.468, -0.319, -1.799); relaxed (0.460, -0.346, -1.803); force (-1.284, -1.165, 0.480); work (0.020)
C6: at (-0.314, -1.350, -0.928); relaxed (-0.315, -1.363, -0.979); force (0.959, -0.578, -2.467); work (0.066)
O7: at (-1.344, -1.835, -1.778); relaxed (-1.372, -1.823, -1.802); force (-0.348, 0.068, 0.127); work (0.004)
C8: at (-0.833, -0.772, 0.308); relaxed (-0.856, -0.779, 0.326); force (-1.207, -0.571, 1.282); work (0.027)
O9: at (-1.852, -1.721, 0.748); relaxed (-1.834, -1.724, 0.763); force (0.433, 0.395, 0.444); work (0.007)
C10: at (0.242, -0.561, 1.319); relaxed (0.235, -0.590, 1.350); force (-0.759, -3.844, 1.034); work (0.074)
C11: at (0.687, -1.689, 2.081); relaxed (0.696, -1.682, 2.087); force (0.776, 1.286, 0.212); work (0.009)
C12: at (1.725, -1.512, 3.045); relaxed (1.717, -1.533, 3.017); force (-1.545, -1.787, -1.382); work (0.044)
C13: at (2.292, -0.293, 3.204); relaxed (2.270, -0.277, 3.191); force (-0.450, 2.034, -0.935); work (0.027)
F14: at (3.268, -0.113, 4.091); relaxed (3.256, -0.124, 4.090); force (0.294, -0.013, 0.205); work (-0.002)
C15: at (1.842, 0.816, 2.445); relaxed (1.841, 0.826, 2.476); force (0.320, -1.643, 1.414); work (0.014)
C16: at (0.784, 0.631, 1.573); relaxed (0.813, 0.663, 1.552); force (1.119, 3.570, -0.771); work (0.081)
H17: at (-1.195, 3.753, -2.831); relaxed (-1.187, 3.729, -2.842); force (0.212, -0.150, -0.081); work (0.003)
H18: at (-2.418, 2.897, -1.911); relaxed (-2.406, 2.860, -1.919); force (0.776, -0.241, -0.556); work (0.011)
H19: at (-1.957, 2.286, -3.511); relaxed (-1.969, 2.293, -3.539); force (-0.047, -0.026, -0.291); work (0.004)
H20: at (-1.144, 0.291, -3.039); relaxed (-1.152, 0.277, -2.991); force (0.314, 0.128, 0.387); work (0.007)
H21: at (1.161, 0.190, -1.171); relaxed (1.184, 0.183, -1.190); force (0.640, 0.525, 0.161); work (0.004)
H22: at (0.962, -0.906, -2.557); relaxed (0.990, -0.872, -2.596); force (0.294, 0.083, -0.319); work (0.012)
H23: at (0.344, -2.204, -0.726); relaxed (0.352, -2.194, -0.721); force (0.157, 0.244, 0.310); work (0.003)
H24: at (-1.990, -2.257, -1.198); relaxed (-2.008, -2.245, -1.216); force (0.074, 0.069, -0.132); work (0.001)
H25: at (-1.350, 0.134, 0.093); relaxed (-1.335, 0.182, 0.115); force (-0.246, 1.013, -0.200); work (0.020)
H26: at (-2.193, -1.404, 1.594); relaxed (-2.205, -1.414, 1.592); force (0.097, -0.137, -0.295); work (0.000)
H27: at (0.256, -2.674, 1.932); relaxed (0.244, -2.653, 1.938); force (0.050, 0.214, 0.008); work (0.002)
H28: at (2.069, -2.393, 3.555); relaxed (2.082, -2.365, 3.600); force (0.171, 0.038, 0.361); work (0.010)
H29: at (2.279, 1.760, 2.652); relaxed (2.302, 1.787, 2.644); force (0.221, 0.674, -0.108); work (0.012)
H30: at (0.491, 1.511, 0.968); relaxed (0.479, 1.509, 0.968); force (-0.005, -0.620, 0.451); work (0.001)

Sum of the work: 0.495 eV. Energy above the relaxed shape: 0.493 eV

C=C(C)CC(=N)O

C1: at (1.179, -0.525, 1.569); relaxed (1.166, -0.553, 1.566); force (-1.600, -1.446, -0.813); work (0.032)
C2: at (0.445, -0.655, 0.409); relaxed (0.441, -0.645, 0.449); force (1.488, 0.633, 3.144); work (0.063)
C3: at (-0.609, -1.657, 0.294); relaxed (-0.655, -1.652, 0.278); force (-2.460, -0.467, -1.094); work (0.064)
C4: at (0.641, 0.291, -0.702); relaxed (0.677, 0.278, -0.712); force (1.711, -0.471, -0.174); work (0.035)
C5: at (-0.374, 1.326, -0.847); relaxed (-0.386, 1.340, -0.842); force (-1.631, 0.733, 1.133); work (0.018)
N6: at (-1.192, 1.745, 0.039); relaxed (-1.193, 1.768, 0.034); force (0.202, 0.558, -1.389); work (0.010)
O7: at (-0.381, 1.848, -2.066); relaxed (-0.396, 1.873, -2.084); force (-0.898, 1.312, -1.049); work (0.033)
H8: at (1.004, -1.215, 2.435); relaxed (0.989, -1.211, 2.405); force (0.199, 0.749, -0.996); work (0.015)
H9: at (1.945, 0.206, 1.666); relaxed (1.955, 0.180, 1.663); force (0.405, 0.455, 0.035); work (-0.004)
H10: at (-0.768, -2.251, 1.191); relaxed (-0.789, -2.251, 1.175); force (0.263, 0.018, 0.017); work (-0.003)
H11: at (-1.629, -1.169, 0.068); relaxed (-1.601, -1.160, 0.045); force (1.463, -0.563, 0.247); work (0.015)
H12: at (-0.433, -2.343, -0.563); relaxed (-0.431, -2.320, -0.555); force (-0.027, 0.316, 0.464); work (0.005)
H13: at (0.715, -0.282, -1.609); relaxed (0.704, -0.279, -1.650); force (-0.055, -0.092, -0.701); work (0.015)
H14: at (1.611, 0.795, -0.594); relaxed (1.637, 0.787, -0.616); force (-0.147, -0.070, -0.030); work (-0.001)
H15: at (-1.029, 1.290, 0.903); relaxed (-1.049, 1.279, 0.912); force (0.124, -0.613, 0.981); work (0.007)
H16: at (-1.072, 2.564, -2.091); relaxed (-1.068, 2.565, -2.068); force (0.964, -1.051, 0.227); work (0.004)

Sum of the work: 0.306 eV. Energy above the relaxed shape: 0.310 eV

O=C(O)C/C(=C\c1ccco1)C1CC1

O1: at (-0.153, -1.614, 1.861); relaxed (-0.002, -1.529, 1.856); force (5.134, 2.020, -3.001); work (0.481)
C2: at (0.987, -1.199, 1.427); relaxed (1.068, -1.061, 1.576); force (-0.633, -1.558, 5.771); work (0.297)
O3: at (2.214, -1.810, 1.988); relaxed (2.230, -1.684, 1.871); force (-1.769, 1.843, -2.191); work (0.230)
C4: at (1.495, 0.241, 0.880); relaxed (1.327, 0.262, 0.900); force (-9.851, 0.631, 8.866); work (0.923)
C5: at (0.138, 0.752, 0.466); relaxed (0.088, 0.887, 0.321); force (-3.240, 3.711, -2.553); work (0.517)
C6: at (-0.458, 0.577, -0.756); relaxed (-0.449, 0.513, -0.852); force (7.219, -4.561, 1.557); work (0.104)
C7: at (-0.057, -0.433, -1.817); relaxed (-0.023, -0.540, -1.741); force (5.708, 2.323, 15.248); work (0.552)
C8: at (-0.427, -0.672, -2.925); relaxed (-0.473, -0.883, -2.983); force (-4.230, -5.350, -11.505); work (0.995)
C9: at (0.158, -2.019, -3.310); relaxed (0.293, -2.015, -3.398); force (3.357, 0.016, -0.772); work (0.261)
C10: at (1.182, -2.284, -2.443); relaxed (1.148, -2.280, -2.381); force (-3.243, 2.507, 3.873); work (0.180)
O11: at (1.012, -1.511, -1.124); relaxed (0.975, -1.395, -1.363); force (-2.308, 1.728, -6.381); work (0.905)
C12: at (-0.706, 1.905, 1.300); relaxed (-0.524, 1.958, 1.148); force (13.251, 2.141, -5.270); work (1.663)
C13: at (-1.983, 2.227, 0.973); relaxed (-1.995, 2.239, 1.130); force (-3.314, 0.843, 1.182); work (0.118)
C14: at (-1.266, 1.501, 2.433); relaxed (-1.381, 1.571, 2.331); force (-2.547, 7.811, 5.766); work (0.126)
H15: at (2.066, -2.695, 2.289); relaxed (1.986, -2.504, 2.317); force (-0.703, -0.762, 0.308); work (-0.040)
H16: at (1.985, 0.011, 0.149); relaxed (2.098, 0.099, 0.150); force (6.399, -1.623, -7.698); work (0.286)
H17: at (1.715, 0.946, 1.720); relaxed (1.752, 0.918, 1.661); force (1.036, -1.236, -0.696); work (0.057)
H18: at (-1.250, 0.813, -1.219); relaxed (-1.324, 1.045, -1.204); force (-6.553, 3.542, -1.517); work (0.642)
H19: at (-1.290, -0.320, -3.549); relaxed (-1.255, -0.383, -3.526); force (1.228, 0.251, 0.992); work (0.025)
H20: at (0.315, -2.525, -4.293); relaxed (0.216, -2.558, -4.322); force (-1.026, 0.832, 0.627); work (0.028)
H21: at (1.931, -2.890, -2.093); relaxed (1.905, -3.026, -2.227); force (1.563, -2.234, -0.790); work (0.185)
H22: at (0.197, 2.953, 1.372); relaxed (0.121, 2.812, 1.316); force (-2.651, -2.965, -0.169); work (0.315)
H23: at (-2.532, 1.451, 0.467); relaxed (-2.619, 1.627, 0.496); force (-0.547, 0.449, -0.112); work (0.062)
H24: at (-2.300, 3.283, 1.108); relaxed (-2.310, 3.267, 1.224); force (-0.115, -1.264, -0.296); work (-0.006)
H25: at (-1.547, 0.592, 2.368); relaxed (-1.571, 0.516, 2.462); force (-2.102, -6.229, 1.070); work (0.312)
H26: at (-1.320, 2.301, 3.365); relaxed (-1.279, 2.146, 3.238); force (-0.061, -2.864, -2.309); work (0.367)

Sum of the work: 9.583 eV. Energy above the relaxed shape: 10.358 eV